## Reaction energies (calculated, isolated molecules, 298.15 K, from a machine-learned potential, ±3 kJ/mol)

reaction,type,reaction enthalpy (kJ/mol),Gibbs energy of reaction (kJ/mol)
CCc1cocc1O + ClCl = CCc1coc(Cl)c1O + Cl,chlorination of the aromatic ring,-116,-115
CCc1cocc1O + ClCl = CC(Cl)c1cocc1O + Cl,chlorination of a saturated carbon,-132,-127
Fc1ccnnc1 + O[N+](=O)[O-] = O=[N+]([O-])c1cc(F)cnn1 + O,nitration of the aromatic ring with nitric acid,-100,-95
Fc1ccnnc1 + ClCl = Fc1cnnc(Cl)c1 + Cl,chlorination of the aromatic ring,-119,-117